Calculated positions (Å), relaxed molecules. Atoms in the order of the SMILES, hydrogens last

N#CC[C@H]1CC[C@@H](CO)CC1

26
N#CC[C@H]1CC[C@@H](CO)CC1
N 3.263 0.614 -1.086
C 2.502 1.379 -0.668
C 1.519 2.325 -0.138
C 0.146 1.681 0.093
C -0.447 1.084 -1.200
C -0.292 -0.432 -1.249
C -1.061 -1.106 -0.106
C -0.471 -2.477 0.150
O -1.320 -3.173 1.054
C -1.040 -0.244 1.169
C 0.205 0.633 1.208
H 1.438 3.153 -0.843
H 1.911 2.726 0.798
H -0.506 2.491 0.428
H 0.020 1.543 -2.074
H -1.510 1.328 -1.255
H -0.643 -0.815 -2.209
H 0.768 -0.688 -1.186
H -2.099 -1.256 -0.411
H -0.386 -3.023 -0.795
H 0.535 -2.371 0.568
H -0.922 -4.022 1.251
H -1.097 -0.891 2.043
H -1.923 0.399 1.200
H 1.095 0.009 1.082
H 0.307 1.129 2.175

NC(=O)[C@@H]1O[C@H]1OC(F)(F)F

15
NC(=O)[C@@H]1O[C@H]1OC(F)(F)F
N -1.384 -0.587 -2.185
C -1.579 0.509 -1.416
O -2.618 1.128 -1.327
C -0.384 0.908 -0.597
O 0.853 0.202 -0.850
C 0.194 -0.011 0.367
O 0.784 0.567 1.488
C 1.591 -0.259 2.194
F 0.912 -1.275 2.730
F 2.138 0.441 3.164
F 2.551 -0.787 1.440
H -0.451 -0.929 -2.326
H -2.121 -0.867 -2.805
H -0.283 1.968 -0.408
H -0.199 -1.007 0.532

C[S@@](=O)[C@H]1CN1c1ccccc1

23
C[S@@](=O)[C@H]1CN1c1ccccc1
C 0.693 -0.228 -3.110
S -0.119 -1.782 -2.735
O 0.949 -2.793 -2.567
C -0.652 -1.299 -1.079
C -0.299 -2.195 0.048
N 0.383 -0.919 -0.145
C 0.112 0.141 0.751
C -0.283 1.389 0.269
C -0.474 2.446 1.151
C -0.274 2.269 2.516
C 0.121 1.024 2.994
C 0.314 -0.038 2.118
H 1.165 -0.343 -4.083
H 1.435 -0.042 -2.334
H -0.054 0.566 -3.147
H -1.598 -0.769 -1.055
H -1.010 -2.262 0.862
H 0.308 -3.063 -0.166
H -0.431 1.528 -0.793
H -0.780 3.409 0.768
H -0.424 3.092 3.199
H 0.281 0.876 4.052
H 0.631 -1.004 2.485

Brc1cccc(-c2ccco2)c1

19
Brc1cccc(-c2ccco2)c1
Br -3.033 2.281 -2.076
C -2.171 0.812 -1.259
C -2.813 -0.420 -1.227
C -2.165 -1.489 -0.618
C -0.904 -1.330 -0.057
C -0.268 -0.087 -0.098
C 1.055 0.096 0.480
C 1.893 1.166 0.577
C 3.062 0.705 1.257
C 2.848 -0.606 1.522
O 1.632 -0.996 1.058
C -0.915 0.993 -0.707
H -3.793 -0.536 -1.665
H -2.650 -2.453 -0.582
H -0.408 -2.165 0.414
H 1.706 2.160 0.211
H 3.939 1.271 1.512
H 3.429 -1.368 2.008
H -0.444 1.964 -0.749

CS(=O)(=O)C(=O)/C=C\[C@@H](O)c1ccc(Cl)cc1

28
CS(=O)(=O)C(=O)/C=C\[C@@H](O)c1ccc(Cl)cc1
C 3.990 1.342 -1.586
S 3.749 0.151 -0.311
O 3.949 0.776 0.965
O 4.458 -1.049 -0.644
C 1.956 -0.218 -0.445
O 1.322 0.300 -1.334
C 1.492 -1.136 0.594
C 0.276 -1.704 0.612
C -0.847 -1.510 -0.360
O -1.501 -2.770 -0.416
C -1.767 -0.415 0.141
C -2.640 -0.668 1.200
C -3.474 0.330 1.683
C -3.429 1.590 1.099
Cl -4.465 2.841 1.698
C -2.571 1.862 0.043
C -1.741 0.853 -0.433
H 3.730 0.902 -2.543
H 5.051 1.580 -1.545
H 3.388 2.219 -1.374
H 2.205 -1.368 1.372
H 0.039 -2.386 1.421
H -0.458 -1.227 -1.339
H -2.267 -2.681 -0.988
H -2.674 -1.656 1.639
H -4.153 0.141 2.502
H -2.560 2.846 -0.402
H -1.064 1.054 -1.251

CC(=O)N[SiH2]Cc1ccncc1

24
CC(=O)N[SiH2]Cc1ccncc1
C -1.690 -0.039 -2.674
C -1.318 0.890 -1.551
O -2.121 1.284 -0.720
N -0.006 1.261 -1.455
Si 0.506 2.180 -0.059
C 0.134 1.263 1.535
C 0.446 -0.193 1.398
C -0.541 -1.117 1.056
C -0.193 -2.450 0.881
N 1.048 -2.925 1.016
C 1.988 -2.036 1.347
C 1.743 -0.684 1.545
H -1.187 0.233 -3.601
H -2.765 -0.020 -2.814
H -1.385 -1.050 -2.404
H 0.636 0.883 -2.131
H -0.107 3.517 -0.050
H 1.967 2.293 -0.240
H 0.735 1.717 2.327
H -0.918 1.414 1.775
H -1.566 -0.797 0.924
H -0.953 -3.177 0.620
H 2.991 -2.428 1.462
H 2.557 -0.021 1.812

CS(=O)(=O)CCCCO[N+](=O)[O-]

23
CS(=O)(=O)CCCCO[N+](=O)[O-]
C -1.486 2.965 -1.076
S -1.526 1.232 -0.738
O -2.266 0.586 -1.784
O -1.938 1.066 0.630
C 0.177 0.740 -0.879
C 0.322 -0.779 -0.949
C -0.208 -1.557 0.255
C 0.305 -1.057 1.590
O 1.726 -0.786 1.576
N 2.528 -1.932 1.616
O 3.694 -1.690 1.477
O 1.982 -2.994 1.786
H -0.829 3.455 -0.362
H -1.160 3.127 -2.099
H -2.509 3.312 -0.944
H 0.706 1.171 -0.029
H 0.553 1.193 -1.796
H 1.385 -0.982 -1.076
H -0.181 -1.135 -1.847
H -1.296 -1.497 0.295
H 0.052 -2.607 0.127
H 0.079 -1.750 2.395
H -0.110 -0.082 1.830

COP(=O)(OC)O/C=C/CN(C)C

29
COP(=O)(OC)O/C=C/CN(C)C
C -3.129 -1.152 -3.477
O -2.724 -0.797 -2.146
P -1.661 0.339 -1.982
O -0.492 0.269 -2.850
O -2.533 1.639 -2.108
C -1.855 2.903 -2.120
O -1.343 0.284 -0.432
C -0.211 -0.374 0.022
C -0.029 -0.579 1.319
C 1.181 -1.280 1.847
N 1.931 -0.450 2.781
C 2.943 -1.246 3.450
C 2.554 0.671 2.100
H -3.724 -2.053 -3.384
H -2.255 -1.337 -4.096
H -3.730 -0.353 -3.906
H -1.496 3.137 -1.119
H -1.023 2.875 -2.820
H -2.585 3.642 -2.430
H 0.486 -0.666 -0.752
H -0.767 -0.230 2.031
H 0.869 -2.175 2.389
H 1.814 -1.614 1.006
H 3.675 -1.672 2.744
H 3.481 -0.626 4.164
H 2.471 -2.065 3.991
H 3.279 0.341 1.338
H 3.077 1.288 2.827
H 1.797 1.278 1.610